**Computed enthalpies of isomers (isolated molecules, 298.15 K, from a machine-learned potential, ±0.2 kcal/mol)**

C5H9FN2O2:

isomer	relative enthalpy (kcal/mol)
NC/C=N/OC(=O)CCF	0.0
NC/C=N\OC(=O)CCF	1.3

C10H9NO2:

isomer	relative enthalpy (kcal/mol)
CO[C@@H]1O[C@H]1c1ccc(C#N)cc1	0.0
CO[C@@H]1O[C@@H]1c1ccc(C#N)cc1	0.7